# Geometry and vibrations (calculated, gas phase, Å, at the energy minimum)

## CCO[C@@]12CCS[C@@H]3CCN[C@@H](Br)C[C@@]31N(P(C)C)CN2, C14H27BrN3OPS

Frequencies (harmonic, cm-1): 31, 39, 41, 53, 68, 82, 109, 115, 136, 144, 170, 178, 191, 212, 217, 220, 229, 237, 255, 273, 287, 302, 306, 325, 333, 348, 366, 386, 408, 418, 428, 462, 493, 518, 534, 590, 611, 631, 654, 682, 692, 712, 729, 748, 780, 825, 827, 836, 856, 858, 870, 874, 905, 915, 922, 961, 963, 978, 1000, 1022, 1039, 1049, 1064, 1089, 1096, 1101, 1109, 1125, 1130, 1140, 1150, 1173, 1186, 1198, 1208, 1222, 1234, 1240, 1253, 1271, 1293, 1298, 1305, 1309, 1316, 1326, 1327, 1330, 1368, 1377, 1390, 1394, 1398, 1404, 1429, 1444, 1451, 1459, 1465, 1473, 1474, 1480, 1485, 1488, 1494, 1498, 1509, 1522, 1532, 1538, 1546, 2989, 2991, 3024, 3026, 3026, 3027, 3042, 3046, 3048, 3060, 3065, 3089, 3092, 3101, 3103, 3104, 3108, 3110, 3121, 3128, 3130, 3133, 3137, 3138, 3164, 3569, 3639
Zero-point energy: 1081 kJ/mol
Entropy at 298.15 K (vibrations below 60 cm^-1 counted as 60): 666.3 J/(mol K)
Rotational constants (GHz): 0.313, 0.163, 0.144

48
C14H27BrN3OPS
N -2.2174 2.4420 1.9046
H 0.6987 -0.8201 -4.0710
O 0.8875 -0.2080 -1.5361
H -0.5303 3.4434 1.2842
H 2.3482 -1.4342 -4.2463
H 0.4167 3.5184 -2.0933
H 1.8333 -2.0293 0.4552
C -0.0166 1.3639 1.7820
H 1.2112 -2.2466 -3.1634
H -0.2596 0.7230 2.6264
C -1.3885 0.6660 -0.3538
H -0.9727 -4.1124 -0.7081
H 0.6770 -3.4836 -0.5886
N 0.1061 -0.9289 0.9636
C 1.1308 0.6278 -0.3877
H 2.8240 -0.8591 -1.8782
N 2.1308 0.0880 0.4849
H -2.7492 3.2085 1.5340
H -1.3598 -0.0793 -1.1463
H -0.9652 -4.2503 2.0629
H -0.5911 -2.8527 3.0787
H 0.6616 -3.5567 2.0337
C -2.7627 0.5901 0.3358
C 1.3903 2.0518 -0.8351
C -0.4005 -3.3190 2.1135
C 0.3218 2.4635 -1.8377
H -3.8462 1.1867 2.0907
H 1.8918 -1.2768 2.0643
H 2.3805 2.1328 -1.2899
C 1.9865 -0.3902 -2.4074
C 1.5323 -1.2784 -3.5419
H -3.4746 1.1422 -0.2845
P -0.9816 -2.2144 0.7725
C -0.8489 2.6219 1.9115
H -0.5314 -2.6350 -1.5751
S -1.3548 2.3133 -1.1717
H 1.0266 1.6357 1.9175
H 3.0248 -0.0578 0.0396
H -3.0877 -0.4490 0.3508
Br -0.2030 3.4137 3.7475
H 2.3382 0.5694 -2.7997
H -2.3095 0.4410 2.4385
C -2.8094 1.1314 1.7599
C 1.5536 -1.1424 1.0348
C -0.1301 0.4612 0.5066
C -0.3746 -3.2008 -0.6589
H 0.4069 1.8802 -2.7521
H 1.3860 2.7090 0.0332

## CCO[C@@]12CCS[C@@H]3CCN[C@H](Br)C[C@@]31N(P(C)C)CN2, C14H27BrN3OPS

Frequencies (harmonic, cm-1): 25, 32, 42, 56, 73, 90, 106, 120, 140, 156, 166, 173, 179, 216, 222, 225, 233, 253, 259, 269, 281, 297, 303, 326, 356, 378, 387, 406, 412, 442, 455, 477, 502, 518, 552, 594, 608, 642, 663, 686, 695, 709, 727, 751, 760, 823, 825, 833, 853, 859, 883, 906, 913, 917, 936, 960, 964, 978, 1001, 1026, 1034, 1046, 1052, 1084, 1096, 1103, 1110, 1123, 1129, 1136, 1154, 1176, 1185, 1192, 1204, 1221, 1240, 1246, 1268, 1275, 1285, 1294, 1304, 1308, 1316, 1322, 1331, 1340, 1375, 1377, 1384, 1393, 1404, 1409, 1430, 1442, 1449, 1460, 1466, 1472, 1474, 1479, 1481, 1489, 1495, 1500, 1509, 1516, 1522, 1531, 1548, 2989, 3001, 3021, 3022, 3028, 3030, 3031, 3034, 3046, 3049, 3064, 3085, 3090, 3099, 3100, 3107, 3110, 3114, 3124, 3126, 3128, 3134, 3135, 3139, 3158, 3569, 3616
Zero-point energy: 1082 kJ/mol
Entropy at 298.15 K (vibrations below 60 cm^-1 counted as 60): 660.8 J/(mol K)
Rotational constants (GHz): 0.314, 0.170, 0.144

48
C14H27BrN3OPS
H -1.2294 -1.9029 -3.2926
H -3.6195 2.7216 0.5550
H 0.3618 -0.8835 3.0286
C 3.1898 -0.5495 0.2780
H 3.7401 0.0645 -1.7083
C -0.0551 -1.9524 -0.7398
N -3.2859 0.7160 0.1649
C 1.4889 0.9429 2.7532
H 3.5679 -0.4415 1.2993
H 1.6168 1.0873 3.8252
H 3.1998 -1.6180 0.0334
H -2.8702 1.8623 1.8865
C 4.0754 0.2079 -0.6833
H -1.3149 3.4201 0.6189
C -1.6067 -0.5039 1.4477
H -1.6417 0.0947 2.3553
H 2.0635 -1.1334 2.6966
C 1.1988 -0.5177 2.4378
C -2.8779 1.9623 0.7975
H 0.6283 -2.1228 -1.5772
H 4.0517 1.2724 -0.4571
H -3.1474 -1.3214 0.1235
N 0.6237 -2.0222 0.5616
H -1.7612 -0.5308 -4.2759
H -2.6928 -0.9975 -2.8472
C -0.3158 1.5351 0.6015
H -1.4094 -1.5313 1.7454
C -2.9626 -0.4782 0.7773
C -1.5294 2.4118 0.2535
H 2.3981 1.2721 2.2535
H 5.1037 -0.1418 -0.6026
S 0.1281 2.0483 2.3048
H 1.4548 -2.5945 0.5410
C 0.8729 -0.6674 0.9648
H 1.2239 -0.9694 -3.2082
H 1.6604 0.6197 -2.5416
H 0.5056 1.8171 -0.0553
H -4.2055 0.7295 -0.2418
C 0.9026 0.0673 -3.0932
H -0.8406 -2.7123 -0.7765
N -0.6095 -0.6010 -0.8016
H 0.8107 0.5070 -4.0881
C -1.6874 -0.9126 -3.2573
P -0.7198 0.2749 -2.2499
C -0.4648 0.0004 0.5374
H -1.6101 2.4646 -0.8300
O 1.8819 -0.0228 0.1658
Br -4.2919 -0.9709 2.3191